Conformers of COc1cc2cscc2cn1, calculated (gas phase, atoms numbered as in the SMILES, hydrogens last, from a machine-learned potential, ±0.004 eV)

conformer	shape	ΔE (eV)
1	C1-O2-C3-C4 179°	0.000
2	C1-O2-C3-C4 0°	0.052